Isomers, calculated (isolated molecules, 298.15 K)

C7H7F3O2 (±2 kJ/mol):

| isomer | ΔH relative to the lowest isomer listed (kJ/mol) |
| --- | --- |
| C=C[C@H]1C[C@H](C(F)(F)F)C(=O)O1 | 0 |
| O=C1C=CC[C@H](OC(F)(F)F)C1 | 2 |
| C#CCC[C@H](C(=O)O)C(F)(F)F | 78 |
| CC#CC[C@H](C=O)OC(F)(F)F | 167 |
| CC#C[C@H](C=O)COC(F)(F)F | 168 |
| C#CC[C@H](CC=O)OC(F)(F)F | 172 |
| C#C[C@H](CC=O)COC(F)(F)F | 176 |
| C#CCC[C@H](C=O)OC(F)(F)F | 176 |

C6H13NO3 (±1.9 kJ/mol):

| isomer | ΔH relative to the lowest isomer listed (kJ/mol) |
| --- | --- |
| CC(C)C(O)(O)CC(N)=O | 0 |
| CC[C@](N)(O)CC(=O)OC | 54 |
| CC(=O)CC[C@H](O)[C@H](N)O | 92 |
| CC[C@H](N)C(=O)OCCO | 99 |
| NCCC(=O)C[C@H](O)CO | 124 |
| COC[C@H](CN)OC(C)=O | 138 |
| COC[C@H](N)CC(=O)OC | 140 |
| COC(=O)COCN(C)C | 190 |
| CN(C)C(O)(O)C[C@H]1CO1 | 235 |
| CO[C@](O)(CN)C[C@H]1CO1 | 245 |
| COC(CN)(OC)[C@H]1CO1 | 318 |
| O=[N+]([O-])CCCCCCO | 370 |

C13H11N3 (±1.1 kJ/mol):

| isomer | ΔH relative to the lowest isomer listed (kJ/mol) |
| --- | --- |
| C=C[C@H](C#N)N/C=C/c1ccc(C#N)cc1 | 0 |
| C=C[C@H](C#N)N/C=C\c1ccc(C#N)cc1 | 5 |

C6H11FO (±0.8 kJ/mol):

| isomer | ΔH relative to the lowest isomer listed (kJ/mol) |
| --- | --- |
| CC[C@H]1CO[C@H](F)C1 | 0 |
| CC[C@H]1CO[C@@H](F)C1 | 3 |

C8H11NO (±0.8 kJ/mol):

| isomer | ΔH relative to the lowest isomer listed (kJ/mol) |
| --- | --- |
| CC#CC/C(=N\C)[C@H]1CO1 | 0 |
| CC#CC/C(=N/C)[C@H]1CO1 | 9 |

C10H14N2 (±0.9 kJ/mol):

| isomer | ΔH relative to the lowest isomer listed (kJ/mol) |
| --- | --- |
| N[C@H]1CC[C@@H](c2ccncc2)C1 | 0 |
| N[C@H]1CC[C@H](c2ccncc2)C1 | 2 |

C17H28N2O4 (±1.4 kJ/mol):

| isomer | ΔH relative to the lowest isomer listed (kJ/mol) |
| --- | --- |
| CCO/C(=N/[C@H]1CN[C@H](C(C)=O)C1)[C@H]1CCCC[C@H](C(=O)O)C1 | 0 |
| CCO/C(=N/[C@H]1CN[C@@H](C(C)=O)C1)[C@H]1CCCC[C@@H](C(=O)O)C1 | 11 |
| CCO/C(=N/[C@H]1CN[C@H](C(C)=O)C1)[C@H]1CCCC[C@@H](C(=O)O)C1 | 12 |
| CCO/C(=N/[C@H]1CN[C@@H](C(C)=O)C1)[C@@H]1CCCC[C@H](C(=O)O)C1 | 17 |

C6H8F2O2 (±0.8 kJ/mol):

| isomer | ΔH relative to the lowest isomer listed (kJ/mol) |
| --- | --- |
| O=C(O)C[C@H]1C[C@@H]1C(F)F | 0 |
| O=C(O)C[C@H]1C[C@H]1C(F)F | 5 |